Conformers (computed, isolated molecules, atoms numbered as in the SMILES, hydrogens last, ±0.4 kJ/mol)

Cc1ccc(C[C@H](CO)c2ccc(Cl)cc2)cc1

conformer	shape	ΔE (kJ/mol)
1	C4-C5-C6-C7 100°; C5-C6-C7-C8 -65°; C6-C7-C8-O9 -62°; C7-C8-O9-H29 -67°; C6-C7-C10-C11 39°	0.0
2	C4-C5-C6-C7 -94°; C5-C6-C7-C8 -172°; C6-C7-C8-O9 62°; C7-C8-O9-H29 178°; C6-C7-C10-C11 -111°	1.8
3	C4-C5-C6-C7 -89°; C5-C6-C7-C8 63°; C6-C7-C8-O9 60°; C7-C8-O9-H29 177°; C6-C7-C10-C11 -93°	1.9
4	C4-C5-C6-C7 -92°; C5-C6-C7-C8 -170°; C6-C7-C8-O9 61°; C7-C8-O9-H29 70°; C6-C7-C10-C11 -110°	2.5
5	C4-C5-C6-C7 -80°; C5-C6-C7-C8 -60°; C6-C7-C8-O9 -55°; C7-C8-O9-H29 -177°; C6-C7-C10-C11 -119°	3.2

CC[C@H](Br)[S@](C)=O

conformer	shape	ΔE (kJ/mol)
1	C1-C2-C3-Br4 -73°; C2-C3-S5-C6 56°	0.0
2	C1-C2-C3-Br4 -64°; C2-C3-S5-C6 179°	4.6
3	C1-C2-C3-Br4 -171°; C2-C3-S5-C6 176°	5.6
4	C1-C2-C3-Br4 -175°; C2-C3-S5-C6 48°	7.7
5	C1-C2-C3-Br4 62°; C2-C3-S5-C6 -171°	8.6

16
CC[C@H](Br)[S@](C)=O conformer 1, 0.0 kJ/mol
C 1.3932 -1.4822 -1.1061
C 0.2698 -0.5728 -0.6297
C 0.7219 0.3783 0.4556
Br 0.9900 -0.4994 2.1678
S -0.3720 1.8202 0.7159
C -1.9110 0.9436 1.0147
O -0.5003 2.4368 -0.6258
H 1.7770 -2.0924 -0.2898
H 1.0362 -2.1488 -1.8887
H 2.2177 -0.8970 -1.5124
H -0.0904 0.0488 -1.4537
H -0.5685 -1.1669 -0.2667
H 1.6791 0.8362 0.2104
H -2.1932 0.4127 0.1091
H -1.8024 0.2712 1.8625
H -2.6471 1.7118 1.2367

16
CC[C@H](Br)[S@](C)=O conformer 2, 4.6 kJ/mol
C 1.9117 1.4878 -0.7920
C 1.3174 0.4650 0.1634
C -0.0939 0.0412 -0.2038
Br -1.3250 1.5383 -0.0675
S -0.5644 -1.3455 0.8800
C -2.2231 -1.6186 0.2654
O -0.6845 -0.8327 2.2591
H 1.3391 2.4125 -0.7838
H 2.9354 1.7198 -0.5046
H 1.9266 1.1061 -1.8132
H 1.3061 0.8421 1.1862
H 1.9300 -0.4410 0.1623
H -0.1593 -0.3225 -1.2297
H -2.1826 -1.8499 -0.7981
H -2.6103 -2.4699 0.8192
H -2.8232 -0.7329 0.4571

16
CC[C@H](Br)[S@](C)=O conformer 3, 5.6 kJ/mol
C 0.7808 -1.7943 -1.1715
C 1.3041 -0.8327 -0.1105
C 0.5033 0.4577 -0.0381
Br 1.4069 1.7119 1.1415
S -1.1911 0.0723 0.5126
C -1.8239 1.7429 0.6233
O -1.1095 -0.4679 1.8849
H 0.7785 -1.3300 -2.1578
H 1.4188 -2.6747 -1.2173
H -0.2316 -2.1279 -0.9525
H 2.3395 -0.5690 -0.3216
H 1.2817 -1.2960 0.8768
H 0.4163 0.9483 -1.0076
H -1.7105 2.2354 -0.3414
H -2.8772 1.6502 0.8751
H -1.2862 2.2737 1.4041

16
CC[C@H](Br)[S@](C)=O conformer 4, 7.7 kJ/mol
C 0.5887 -0.7339 1.6292
C -0.6837 -0.2198 0.9622
C -0.4902 1.0901 0.2224
Br -2.1909 1.7522 -0.4587
S 0.6648 1.1418 -1.2010
C 0.0794 -0.3237 -2.0605
O 2.0091 0.8084 -0.6753
H 0.3597 -1.6270 2.2082
H 1.3612 -0.9679 0.9025
H 0.9991 0.0134 2.3074
H -1.0966 -0.9637 0.2805
H -1.4503 -0.0422 1.7181
H -0.1116 1.8717 0.8793
H 0.6417 -0.3630 -2.9897
H 0.3047 -1.1991 -1.4562
H -0.9849 -0.2375 -2.2684

CC[C@H](Br)[S@@](C)=O

conformer	shape	ΔE (kJ/mol)
1	C1-C2-C3-Br4 -68°; C2-C3-S5-C6 -168°	0.0
2	C1-C2-C3-Br4 62°; C2-C3-S5-C6 -165°	0.9
3	C1-C2-C3-Br4 -160°; C2-C3-S5-C6 -169°	6.6
4	C1-C2-C3-Br4 -177°; C2-C3-S5-C6 65°	12.4
5	C1-C2-C3-Br4 -65°; C2-C3-S5-C6 -79°	13.3

16
CC[C@H](Br)[S@@](C)=O conformer 1, 0.0 kJ/mol
C -0.4578 -1.8208 -1.6606
C -0.8217 -0.4826 -1.0365
C -0.0184 -0.1764 0.2098
Br -0.4646 -1.3781 1.6707
S -0.3670 1.5317 0.7523
C 0.9725 1.6662 1.9403
O 0.0239 2.3797 -0.3991
H -0.6662 -2.6447 -0.9805
H -1.0303 -1.9795 -2.5723
H 0.6007 -1.8518 -1.9191
H -1.8843 -0.4456 -0.7907
H -0.6194 0.3301 -1.7372
H 1.0544 -0.2671 0.0406
H 0.9352 2.6849 2.3178
H 0.8321 0.9558 2.7502
H 1.9108 1.4984 1.4143

16
CC[C@H](Br)[S@@](C)=O conformer 2, 0.9 kJ/mol
C -2.2432 0.3636 -0.1505
C -1.2631 -0.2932 0.8097
C 0.1810 0.1432 0.6470
Br 0.4241 2.0440 0.9759
S 0.7659 -0.2213 -1.0451
C 2.5202 -0.0384 -0.7096
O 0.5262 -1.6747 -1.2149
H -2.2335 1.4470 -0.0465
H -2.0090 0.1165 -1.1851
H -3.2522 0.0114 0.0536
H -1.5507 -0.0992 1.8435
H -1.2677 -1.3751 0.6648
H 0.8361 -0.3747 1.3449
H 2.7962 -0.7471 0.0691
H 2.7413 0.9852 -0.4190
H 3.0284 -0.2872 -1.6376

16
CC[C@H](Br)[S@@](C)=O conformer 3, 6.6 kJ/mol
C -0.3775 1.7443 -1.3290
C 0.7398 1.3433 -0.3712
C 0.3216 0.2419 0.5916
Br 1.5037 0.1963 2.1383
S 0.4517 -1.4015 -0.1945
C -0.4195 -2.3324 1.0708
O -0.4547 -1.3813 -1.3666
H -0.6902 0.9065 -1.9452
H -0.0356 2.5518 -1.9740
H -1.2440 2.1046 -0.7740
H 1.6253 1.0129 -0.9187
H 1.0416 2.2048 0.2237
H -0.6897 0.3805 0.9713
H 0.1273 -2.3064 2.0089
H -1.4195 -1.9151 1.1746
H -0.4802 -3.3502 0.6941

16
CC[C@H](Br)[S@@](C)=O conformer 4, 12.4 kJ/mol
C -1.0168 -1.3224 -1.1781
C -0.1565 -1.2705 0.0811
C 1.0271 -0.3257 -0.0450
Br 2.1318 -0.3774 1.5508
S 0.5872 1.3862 -0.5005
C -0.3371 1.8303 0.9692
O 1.8316 2.1796 -0.4871
H -1.5269 -0.3792 -1.3643
H -0.4111 -1.5493 -2.0552
H -1.7711 -2.1007 -1.0803
H -0.7535 -0.9896 0.9493
H 0.2472 -2.2602 0.2937
H 1.6927 -0.6281 -0.8526
H -0.5983 2.8775 0.8401
H -1.2417 1.2285 1.0345
H 0.2954 1.7009 1.8443

OCc1cc2ccc(C3CC3)cc2o1

conformer	shape	ΔE (kJ/mol)
1	H15-O1-C2-C3 -55°; O1-C2-C3-C4 -114°; C7-C8-C9-C10 -35°	0.0
2	H15-O1-C2-C3 -58°; O1-C2-C3-C4 -113°; C7-C8-C9-C10 -146°	0.1
3	H15-O1-C2-C3 -57°; O1-C2-C3-C4 -113°; C7-C8-C9-C10 -128°	3.3
4	H15-O1-C2-C3 -179°; O1-C2-C3-C4 1°; C7-C8-C9-C10 -35°	6.0